# Enthalpies of isomers (computed, isolated molecules, 298.15 K)

## C12H13F3NP (±3 kJ/mol)

isomer: ΔH relative to the lowest isomer listed (kJ/mol)
- CP(C)C[C@H](C#N)c1ccc(C(F)(F)F)cc1: 0.0
- CP(C)/N=C/C=C/c1ccc(C(F)(F)F)cc1: 33.7

## C6H4N2 (±1.5 kJ/mol)

- N#CC=C=CCC#N: 0.0
- C#C[C@H](C#N)CC#N: 22.6

## C15H23BF2N2O4 (±1.4 kJ/mol)

- OC[C@H](C[C@@H]([C@H]1CCCN1)[C@@H](O)B(O)O)c1ccc(C(F)F)cn1: 0.0
- OC[C@H](C[C@H]([C@H]1CCCN1)[C@@H](O)B(O)O)c1ccc(C(F)F)cn1: 2.3
- OC[C@H](C[C@@H]([C@H]1CCCN1)[C@H](O)B(O)O)c1ccc(C(F)F)cn1: 10.2
- OC[C@H](C[C@@H]([C@@H](O)B(O)O)[C@@H]1CCCN1)c1ccc(C(F)F)cn1: 24.6

## C9H16F3N (±1 kJ/mol)

- CC(C)[C@H]1CCC[C@@H](C(F)(F)F)N1: 0.0
- CC(C)[C@H]1CCC[C@H](C(F)(F)F)N1: 8.3

## C13H22OS (±1 kJ/mol)

- CC(C)(C)[C@H]1C[C@H]2CC[C@@H]3SCO[C@]23C1: 0.0
- CC(C)(C)[C@H]1C[C@H]2CC[C@H]3SCO[C@@]23C1: 32.9
- CC(C)(C)[C@H]1C[C@H]2CC[C@H]3SCO[C@]23C1: 52.5
- CC(C)(C)[C@H]1C[C@@H]2CC[C@H]3SCO[C@]23C1: 192.2

## C12H13FO (±1 kJ/mol)

- C=C(C)/C=C/OCc1ccc(F)cc1: 0.0
- C=C(C)/C=C\OCc1ccc(F)cc1: 8.6

## C8H10F2O2 (±0.9 kJ/mol)

- C=C(CO/C=C/[C@H]1CO1)C(F)F: 0.0
- C=C(CO/C=C\[C@H]1CO1)C(F)F: 6.1

## C10H13NOS (±2 kJ/mol)

- Cc1ccc(CN(C=O)CS)cc1: 0.0
- CN(CS)C(=O)Cc1ccccc1: 0.2
- CSc1cccc(C(=O)CCN)c1: 24.9
- CCC(=S)OCc1ccc(N)cc1: 38.7
- c1cc2c(s1)[C@H]1NCCC[C@H]1OC2: 62.0
- CN(C)c1cccc(C(=O)CS)c1: 63.8
- CC(C)(C)[C@H]1Sc2ncc(O)cc21: 72.8
- C/C(=C\[S@](C)=O)c1ccc(N)cc1: 120.0
- C[S@](=O)/C=C/c1cccc(CN)c1: 143.7
- N=C(Cc1cccs1)OCC1CC1: 145.7
- C[S@](=O)[C@@H]1CC[C@H]1c1ccncc1: 161.6
- C[S@](=O)[C@H]1N[C@@H]1Cc1ccccc1: 182.1